**Calculated bond strengths (gas phase, 298.15 K, machine-learned potential, ±1.9 kJ/mol)**

**C#CCC(C)S(C)(=O)=O**

bond: radicals formed, bond dissociation enthalpy (kJ/mol)
C-H: [C]#CCC(C)S(C)(=O)=O + [H] (hydrogen atom), 558.6
C-C: [C]#C + [CH2]C(C)S(C)(=O)=O, 518.0
C-H: C#CCC(C)S([CH2])(=O)=O + [H] (hydrogen atom), 436.9
C-H: C#CCC([CH2])S(C)(=O)=O + [H] (hydrogen atom), 422.3
C-H: C#CC[C](C)S(C)(=O)=O + [H] (hydrogen atom), 408.7
C-C: C#CC[CH]S(C)(=O)=O + [CH3] (methyl radical), 384.8
C-H: C#C[CH]C(C)S(C)(=O)=O + [H] (hydrogen atom), 368.1
C-C: C#C[CH2] + C[CH]S(C)(=O)=O, 328.4
C-S: C#CC[CH]C + C[S](=O)=O, 299.4
C-S: C#CCC(C)[S](=O)=O + [CH3] (methyl radical), 298.6

**C#CCC(C)SC**

C-H: [C]#CCC(C)SC + [H] (hydrogen atom), 557.4
C-C: [C]#C + [CH2]C(C)SC, 519.9
C-H: C#CCC([CH2])SC + [H] (hydrogen atom), 424.8
C-H: C#CCC(C)S[CH2] + [H] (hydrogen atom), 393.2
C-H: C#CC[C](C)SC + [H] (hydrogen atom), 390.0
C-H: C#C[CH]C(C)SC + [H] (hydrogen atom), 369.3
C-C: C#CC[CH]SC + [CH3] (methyl radical), 351.9
C-S: C#CCC(C)[S] + [CH3] (methyl radical), 310.2
C-S: C#CC[CH]C + C[S], 304.2
C-C: C#C[CH2] + C[CH]SC, 299.4

**C#CCC(C)[N+](=O)[O-]**

C-H: [C]#CCC(C)[N+](=O)[O-] + [H] (hydrogen atom), 559.4
C-C: [C]#C + [CH2]C(C)[N+](=O)[O-], 524.6
C-H: C#CCC([CH2])[N+](=O)[O-] + [H] (hydrogen atom), 432.7
C-H: C#CC[C](C)[N+](=O)[O-] + [H] (hydrogen atom), 394.4
C-H: C#C[CH]C(C)[N+](=O)[O-] + [H] (hydrogen atom), 377.8
C-C: C#CC[CH][N+](=O)[O-] + [CH3] (methyl radical), 372.8
C-C: C#C[CH2] + C[CH][N+](=O)[O-], 313.0
C-N: C#CC[CH]C + O=[N+][O-], 260.0